## Conformers of O=C[C@@]1([C@H](NO)O[C@H]2C[C@@H](C(=O)O)C2)CCCSC1 (computed, isolated molecules, atoms numbered as in the SMILES, hydrogens last, ±0.4 kJ/mol)

conformer: shape | relative energy (kJ/mol)
- 1: O1-C2-C3-C4 130°; C2-C3-C4-N5 69°; C3-C4-N5-O6 170°; C4-N5-O6-H23 -127°; C3-C4-O7-C8 -145°; C2 on C3 equatorial; C4 on C3 axial | 0.00
- 2: O1-C2-C3-C4 -84°; C2-C3-C4-N5 -44°; C3-C4-N5-O6 -78°; C4-N5-O6-H23 133°; C3-C4-O7-C8 -168°; C2 on C3 axial; C4 on C3 equatorial | 2.25
- 3: O1-C2-C3-C4 -11°; C2-C3-C4-N5 -54°; C3-C4-N5-O6 -51°; C4-N5-O6-H23 -120°; C3-C4-O7-C8 -171°; hydrogen bond N5-H···O1 2.22 Å | 13.05
- 4: O1-C2-C3-C4 131°; C2-C3-C4-N5 66°; C3-C4-N5-O6 161°; C4-N5-O6-H23 -126°; C3-C4-O7-C8 -162°; C2 on C3 equatorial; C4 on C3 axial | 19.21